Calculated conformers (isolated molecules, atoms numbered as in the SMILES, hydrogens last, machine-learned potential, ±0.1 kcal/mol)

**C#C[C@H]1C[C@H]2SCC[C@H]2[C@@H](C)N1**

| conformer | shape | ΔE (kcal/mol) |
| --- | --- | --- |
| 1 | C2 on C3 equatorial; S6 on C5 equatorial; C8 on C9 axial; C11 on C10 equatorial | 0.00 |
| 2 | differs in other angles | 6.89 |

**C#C[C@H]1C[C@H]2SCC[C@@H]2[C@H](C)N1**

| conformer | shape | ΔE (kcal/mol) |
| --- | --- | --- |
| 1 | C2 on C3 equatorial; S6 on C5 equatorial; C8 on C9 equatorial; C11 on C10 axial | 0.00 |
| 2 | differs in other angles | 3.14 |
| 3 | differs in other angles | 5.04 |